**Conformers (calculated, isolated molecules, atoms numbered as in the SMILES, hydrogens last, from a machine-learned potential, ±0.1 kcal/mol)**

**CC(=O)COC(=O)[C@H](N)S**

| conformer | shape | ΔE (kcal/mol) |
| --- | --- | --- |
| 1 | C1-C2-C4-O5 -172°; C2-C4-O5-C6 73°; C4-O5-C6-O7 9°; O5-C6-C8-N9 -157°; C6-C8-N9-H17 -48° | 0.00 |
| 2 | C1-C2-C4-O5 178°; C2-C4-O5-C6 -177°; C4-O5-C6-O7 3°; O5-C6-C8-N9 -141°; C6-C8-N9-H17 -168° | 0.89 |
| 3 | C1-C2-C4-O5 -174°; C2-C4-O5-C6 71°; C4-O5-C6-O7 9°; O5-C6-C8-N9 56°; C6-C8-N9-H17 54° | 1.20 |
| 4 | C1-C2-C4-O5 -177°; C2-C4-O5-C6 -175°; C4-O5-C6-O7 0°; O5-C6-C8-N9 50°; C6-C8-N9-H17 -60° | 1.20 |
| 5 | C1-C2-C4-O5 175°; C2-C4-O5-C6 170°; C4-O5-C6-O7 3°; O5-C6-C8-N9 -158°; C6-C8-N9-H17 -46° | 1.43 |

**CC(=O)COC(=O)[C@H](N)[N+](=O)[O-]**

| conformer | shape | ΔE (kcal/mol) |
| --- | --- | --- |
| 1 | C1-C2-C4-O5 174°; C2-C4-O5-C6 -74°; C4-O5-C6-O7 -2°; O5-C6-C8-N9 -133°; C6-C8-N9-H19 -171° | 0.00 |
| 2 | C1-C2-C4-O5 -174°; C2-C4-O5-C6 72°; C4-O5-C6-O7 3°; O5-C6-C8-N9 -129°; C6-C8-N9-H19 -174° | 1.28 |
| 3 | C1-C2-C4-O5 177°; C2-C4-O5-C6 -73°; C4-O5-C6-O7 -5°; O5-C6-C8-N9 176°; C6-C8-N9-H19 -5° | 1.78 |
| 4 | C1-C2-C4-O5 -177°; C2-C4-O5-C6 -174°; C4-O5-C6-O7 3°; O5-C6-C8-N9 -132°; C6-C8-N9-H19 -50° | 1.90 |

**CC(=O)N[C@H](N)C(=O)OCC(N)=O**

| conformer | shape | ΔE (kcal/mol) |
| --- | --- | --- |
| 1 | C1-C2-N4-C5 178°; C2-N4-C5-N6 175°; N4-C5-N6-H19 -82°; N4-C5-C7-O8 53°; C5-C7-O9-C10 -176°; hydrogen bond N12-H···O3 1.95 Å | 0.00 |
| 2 | C1-C2-N4-C5 179°; C2-N4-C5-N6 -155°; N4-C5-N6-H19 -152°; N4-C5-C7-O8 152°; C5-C7-O9-C10 -167°; hydrogen bond N12-H···O3 2.02 Å | 0.59 |
| 3 | C1-C2-N4-C5 -176°; C2-N4-C5-N6 -68°; N4-C5-N6-H19 -64°; N4-C5-C7-O8 -3°; C5-C7-O9-C10 -168° | 4.64 |
| 4 | C1-C2-N4-C5 -177°; C2-N4-C5-N6 72°; N4-C5-N6-H19 -67°; N4-C5-C7-O8 145°; C5-C7-O9-C10 -172° | 5.53 |
| 5 | C1-C2-N4-C5 -172°; C2-N4-C5-N6 -164°; N4-C5-N6-H19 -174°; N4-C5-C7-O8 7°; C5-C7-O9-C10 -178° | 5.76 |

**CC(=O)N[C@H](N)C(=O)OCC=O**

| conformer | shape | ΔE (kcal/mol) |
| --- | --- | --- |
| 1 | C1-C2-N4-C5 -179°; C2-N4-C5-N6 -69°; N4-C5-N6-H18 -180°; N4-C5-C7-O8 -2°; C5-C7-O9-C10 176° | 0.00 |
| 2 | C1-C2-N4-C5 178°; C2-N4-C5-N6 -68°; N4-C5-N6-H18 179°; N4-C5-C7-O8 -1°; C5-C7-O9-C10 176° | 0.01 |
| 3 | C1-C2-N4-C5 -171°; C2-N4-C5-N6 -177°; N4-C5-N6-H18 94°; N4-C5-C7-O8 26°; C5-C7-O9-C10 -165° | 1.01 |
| 4 | C1-C2-N4-C5 180°; C2-N4-C5-N6 -136°; N4-C5-N6-H18 -151°; N4-C5-C7-O8 140°; C5-C7-O9-C10 176° | 1.26 |

**CC(=O)N[C@H](N)C(=O)OCO**

| conformer | shape | ΔE (kcal/mol) |
| --- | --- | --- |
| 1 | C1-C2-N4-C5 175°; C2-N4-C5-N6 -67°; N4-C5-N6-H17 -51°; N4-C5-C7-O8 26°; C5-C7-O9-C10 -175°; hydrogen bond O11-H···O8 2.24 Å | 0.00 |
| 2 | C1-C2-N4-C5 -176°; C2-N4-C5-N6 -146°; N4-C5-N6-H17 81°; N4-C5-C7-O8 154°; C5-C7-O9-C10 -174°; hydrogen bond O11-H···O8 2.23 Å | 1.58 |
| 3 | C1-C2-N4-C5 -169°; C2-N4-C5-N6 -166°; N4-C5-N6-H17 71°; N4-C5-C7-O8 6°; C5-C7-O9-C10 179°; hydrogen bond O11-H···O8 2.24 Å | 1.63 |
| 4 | C1-C2-N4-C5 -170°; C2-N4-C5-N6 -164°; N4-C5-N6-H17 -171°; N4-C5-C7-O8 5°; C5-C7-O9-C10 179°; hydrogen bond O11-H···O8 2.23 Å | 1.70 |
| 5 | C1-C2-N4-C5 -179°; C2-N4-C5-N6 -136°; N4-C5-N6-H17 -158°; N4-C5-C7-O8 149°; C5-C7-O9-C10 -178°; hydrogen bond O11-H···O8 2.21 Å | 2.08 |

**CC(=O)N[C@H](N)C(=O)OC[N+](=O)[O-]**

| conformer | shape | ΔE (kcal/mol) |
| --- | --- | --- |
| 1 | C1-C2-N4-C5 -177°; C2-N4-C5-N6 -71°; N4-C5-N6-H19 68°; N4-C5-C7-O8 20°; C5-C7-O9-C10 179° | 0.00 |
| 2 | C1-C2-N4-C5 -180°; C2-N4-C5-N6 173°; N4-C5-N6-H19 164°; N4-C5-C7-O8 49°; C5-C7-O9-C10 -171° | 0.00 |
| 3 | C1-C2-N4-C5 179°; C2-N4-C5-N6 172°; N4-C5-N6-H19 164°; N4-C5-C7-O8 50°; C5-C7-O9-C10 -172° | 0.02 |
| 4 | C1-C2-N4-C5 -170°; C2-N4-C5-N6 -178°; N4-C5-N6-H19 -151°; N4-C5-C7-O8 25°; C5-C7-O9-C10 -168° | 1.10 |
| 5 | C1-C2-N4-C5 175°; C2-N4-C5-N6 70°; N4-C5-N6-H19 -60°; N4-C5-C7-O8 -38°; C5-C7-O9-C10 176° | 1.82 |